**Conformers, computed (isolated molecules, atoms numbered as in the SMILES, hydrogens last, machine-learned potential, ±0.004 eV)**

N#Cc1ccc([C@H](Br)CCBr)cc1:

conformer	shape	ΔE (eV)
1	C5-C6-C7-Br8 61°; C6-C7-C9-C10 -56°; C7-C9-C10-Br11 -62°	0.000
2	C5-C6-C7-Br8 62°; C6-C7-C9-C10 -176°; C7-C9-C10-Br11 62°	0.005
3	C5-C6-C7-Br8 -117°; C6-C7-C9-C10 -175°; C7-C9-C10-Br11 176°	0.061
4	C5-C6-C7-Br8 -112°; C6-C7-C9-C10 -61°; C7-C9-C10-Br11 -179°	0.067
5	C5-C6-C7-Br8 -141°; C6-C7-C9-C10 60°; C7-C9-C10-Br11 178°	0.101

C=Cc1ccon1:

conformer	shape	ΔE (eV)
1	C1-C2-C3-C4 0°	0.000
2	C1-C2-C3-C4 179°	0.067

C#C[C@H](SC)[C@@](C)(CC(N)=O)Cc1cnc(N)c2c(S)ncnc12:

conformer	shape	ΔE (eV)
1	C2-C3-S4-C5 135°; C2-C3-C6-C7 -178°; C3-C6-C8-C9 -61°; C6-C8-C9-N10 -171°; C8-C9-N10-H35 -10°	0.000
2	C2-C3-S4-C5 63°; C2-C3-C6-C7 63°; C3-C6-C8-C9 51°; C6-C8-C9-N10 -71°; C8-C9-N10-H35 -13°	0.001
3	C2-C3-S4-C5 -46°; C2-C3-C6-C7 -58°; C3-C6-C8-C9 -148°; C6-C8-C9-N10 101°; C8-C9-N10-H35 -9°	0.079
4	C2-C3-S4-C5 58°; C2-C3-C6-C7 51°; C3-C6-C8-C9 64°; C6-C8-C9-N10 -85°; C8-C9-N10-H35 -176°	0.097
5	C2-C3-S4-C5 -43°; C2-C3-C6-C7 -173°; C3-C6-C8-C9 -172°; C6-C8-C9-N10 -142°; C8-C9-N10-H35 23°	0.100

Cc1nnnc([Si](C)(C)CO)c1C:

conformer	shape	ΔE (eV)
1	N5-C6-Si7-C8 -111°; C6-Si7-C10-O11 -57°; Si7-C10-O11-H25 62°; hydrogen bond O11-H···N5 2.07 Å	0.000
2	N5-C6-Si7-C8 -134°; C6-Si7-C10-O11 66°; Si7-C10-O11-H25 -180°	0.097
3	N5-C6-Si7-C8 -117°; C6-Si7-C10-O11 180°; Si7-C10-O11-H25 180°	0.102
4	N5-C6-Si7-C8 -2°; C6-Si7-C10-O11 177°; Si7-C10-O11-H25 173°	0.150
5	N5-C6-Si7-C8 -112°; C6-Si7-C10-O11 -179°; Si7-C10-O11-H25 80°	0.168

FC(F)(F)C1(CCc2cc(/N=C\c3cccnc3)ccn2)CCC1:

conformer	shape	ΔE (eV)
1	F1-C2-C5-C6 49°; C2-C5-C6-C7 55°; C5-C6-C7-C8 64°; C6-C7-C8-C9 -122°; C9-C10-N11-C12 60°	0.000
2	F1-C2-C5-C6 -50°; C2-C5-C6-C7 -60°; C5-C6-C7-C8 94°; C6-C7-C8-C9 -132°; C9-C10-N11-C12 98°	0.074
3	F1-C2-C5-C6 51°; C2-C5-C6-C7 61°; C5-C6-C7-C8 63°; C6-C7-C8-C9 -114°; C9-C10-N11-C12 -114°	0.096
4	F1-C2-C5-C6 172°; C2-C5-C6-C7 61°; C5-C6-C7-C8 166°; C6-C7-C8-C9 119°; C9-C10-N11-C12 78°	0.100
5	F1-C2-C5-C6 59°; C2-C5-C6-C7 178°; C5-C6-C7-C8 177°; C6-C7-C8-C9 92°; C9-C10-N11-C12 -114°	0.133

C#Cc1cccc2ccc(C(C)(C)C)cc12:

conformer	shape	ΔE (eV)
1	C9-C10-C11-C12 180°	0.000
2	C9-C10-C11-C12 0°	0.037